Deprotonation enthalpies of CCCC(O)(C#N)OC, calculated (isolated molecules, 298.15 K, machine-learned potential, ±0.5 kcal/mol)

{"ion_formed": "CCCC([O-])(C#N)OC", "atom": "O", "deprotonation_enthalpy_kcal_per_mol": 343.6}